Calculated reaction enthalpies from bond strengths (gas phase, 298.15 K, bond dissociation enthalpies in kJ/mol, machine-learned potential, ±2 kJ/mol):

O=S(=O)(O)OCC(F)F + OO → OC(F)F + O=S(=O)(O)OCO: ΔH -295 kJ/mol
  broken: C-C in O=S(=O)(O)OCC(F)F 392, O-O in OO 210
  formed: C-O in OC(F)F 468, C-O in O=S(=O)(O)OCO 429